Computed enthalpies of isomers (isolated molecules, 298.15 K, from a machine-learned potential, ±0.009 eV)

C5H10BrNO3S:

isomer: ΔH relative to the lowest isomer listed (eV)
CN[C@]1(CO)[C@@H](Br)SC1(O)O: 0.000
CN[C@]1(CO)[C@H](Br)SC1(O)O: 0.008

C7H10O2:

C=C[C@H](O)/C=C/C(C)=O: 0.000
C=C[C@H](O)/C=C\C(C)=O: 0.029